Relaxed molecules: computed positions (Å); atoms in the order of the SMILES, hydrogens last

## O=CC[C@H](CCO)Cc1ccc([N+](=O)[O-])cc1

Angles: O1–C2–C3 125°, C2–C3–C4 116°, C3–C4–C5 112°, C3–C4–C8 109°, C5–C4–C8 111°, C4–C5–C6 115°, C5–C6–O7 112°, C4–C8–C9 113°, C8–C9–C10 121°, C8–C9–C17 120°, C10–C9–C17 118°, C9–C10–C11 121°, C10–C11–C12 119°, C11–C12–N13 119°, C11–C12–C16 122°, N13–C12–C16 119°, C12–N13–O14 117°, C12–N13–O15 118°, O14–N13–O15 125°, C12–C16–C17 119°, C9–C17–C16 121°

O1: at (-1.40, 3.78, 0.28)
C2: at (-0.33, 3.94, -0.25)
C3: at (0.61, 2.83, -0.64)
C4: at (0.21, 1.42, -0.21)
C5: at (0.71, 1.08, 1.19)
C6: at (0.17, 1.97, 2.30)
O7: at (-1.23, 1.88, 2.43)
C8: at (0.73, 0.41, -1.24)
C9: at (0.29, -1.00, -0.97)
C10: at (1.20, -1.99, -0.62)
C11: at (0.79, -3.29, -0.36)
C12: at (-0.56, -3.59, -0.45)
N13: at (-1.00, -4.96, -0.17)
O14: at (-2.20, -5.19, -0.25)
O15: at (-0.15, -5.79, 0.11)
C16: at (-1.50, -2.63, -0.79)
C17: at (-1.07, -1.34, -1.05)
H18: at (0.00, 4.95, -0.53)
H19: at (1.61, 3.10, -0.27)
H20: at (0.69, 2.90, -1.73)
H21: at (-0.88, 1.37, -0.21)
H22: at (1.81, 1.13, 1.20)
H23: at (0.44, 0.05, 1.42)
H24: at (0.49, 3.01, 2.16)
H25: at (0.59, 1.64, 3.25)
H26: at (-1.61, 2.43, 1.73)
H27: at (1.82, 0.45, -1.27)
H28: at (0.37, 0.70, -2.23)
H29: at (2.26, -1.74, -0.55)
H30: at (1.49, -4.07, -0.10)
H31: at (-2.54, -2.90, -0.84)
H32: at (-1.79, -0.58, -1.32)

## S[C@@H]1C=C[C@@H](c2cccs2)C=C1

Angles: S1–C2–C3 111°, S1–C2–C12 111°, C3–C2–C12 113°, C2–C3–C4 123°, C3–C4–C5 124°, C4–C5–C6 111°, C4–C5–C11 112°, C6–C5–C11 112°, C5–C6–C7 128°, C5–C6–S10 121°, C7–C6–S10 111°, C6–C7–C8 114°, C7–C8–C9 112°, C8–C9–S10 112°, C6–S10–C9 92°, C5–C11–C12 124°, C2–C12–C11 123°

S1: at (3.14, -2.92, -0.55)
C2: at (2.37, -1.26, -0.58)
C3: at (2.01, -0.81, 0.79)
C4: at (0.76, -0.50, 1.16)
C5: at (-0.42, -0.52, 0.23)
C6: at (-1.15, 0.79, 0.25)
C7: at (-2.43, 1.04, 0.64)
C8: at (-2.80, 2.41, 0.53)
C9: at (-1.78, 3.18, 0.05)
S10: at (-0.37, 2.25, -0.27)
C11: at (-0.02, -0.91, -1.17)
C12: at (1.22, -1.22, -1.54)
H13: at (2.06, -3.55, -0.07)
H14: at (3.19, -0.64, -0.97)
H15: at (2.81, -0.77, 1.52)
H16: at (0.56, -0.20, 2.18)
H17: at (-1.14, -1.26, 0.60)
H18: at (-3.09, 0.26, 1.00)
H19: at (-3.76, 2.81, 0.80)
H20: at (-1.77, 4.24, -0.14)
H21: at (-0.82, -0.91, -1.91)
H22: at (1.43, -1.49, -2.56)